Computed bond strengths (isolated molecules, 298.15 K, machine-learned potential, ±0.4 kcal/mol):

N#CNC(=O)NS

{"bond": "C-N", "radicals_formed": "[C]#N + [NH]C(=O)NS", "bond_dissociation_enthalpy_kcal_per_mol": 116.7}
{"bond": "C-N", "radicals_formed": "N#C[NH] + O=[C]NS", "bond_dissociation_enthalpy_kcal_per_mol": 82.4}
{"bond": "C-N", "radicals_formed": "N#CN[C]=O + [NH]S", "bond_dissociation_enthalpy_kcal_per_mol": 81.6}
{"bond": "N-S", "radicals_formed": "N#CNC([NH])=O + [SH]", "bond_dissociation_enthalpy_kcal_per_mol": 72.2}
{"bond": "N-H", "radicals_formed": "N#C[N]C(=O)NS + [H]", "bond_dissociation_enthalpy_kcal_per_mol": 100.3}
{"bond": "N-H", "radicals_formed": "N#CNC(=O)[N]S + [H]", "bond_dissociation_enthalpy_kcal_per_mol": 85.5}
{"bond": "S-H", "radicals_formed": "N#CNC(=O)N[S] + [H]", "bond_dissociation_enthalpy_kcal_per_mol": 73.7}

N#CNC(N)=O

{"bond": "C-N", "radicals_formed": "[C]#N + [NH]C(N)=O", "bond_dissociation_enthalpy_kcal_per_mol": 117.7}
{"bond": "C-N", "radicals_formed": "N#C[NH] + N[C]=O", "bond_dissociation_enthalpy_kcal_per_mol": 84.8}
{"bond": "C-N", "radicals_formed": "N#CN[C]=O + [NH2]", "bond_dissociation_enthalpy_kcal_per_mol": 104.1}
{"bond": "N-H", "radicals_formed": "N#C[N]C(N)=O + [H]", "bond_dissociation_enthalpy_kcal_per_mol": 100.8}
{"bond": "N-H", "radicals_formed": "N#CNC([NH])=O + [H]", "bond_dissociation_enthalpy_kcal_per_mol": 113.8}

N#Cc1ccc(NC(N)=O)cc1

{"bond": "C-C", "radicals_formed": "[C]#N + NC(=O)Nc1cc[c]cc1", "bond_dissociation_enthalpy_kcal_per_mol": 135.3}
{"bond": "C-N", "radicals_formed": "N#Cc1cc[c]cc1 + [NH]C(N)=O", "bond_dissociation_enthalpy_kcal_per_mol": 106.8}
{"bond": "C-N", "radicals_formed": "N#Cc1ccc([NH])cc1 + N[C]=O", "bond_dissociation_enthalpy_kcal_per_mol": 81.9}
{"bond": "C-N", "radicals_formed": "N#Cc1ccc(N[C]=O)cc1 + [NH2]", "bond_dissociation_enthalpy_kcal_per_mol": 97.2}
{"bond": "C-H", "radicals_formed": "N#Cc1[c]cc(NC(N)=O)cc1 + [H]", "bond_dissociation_enthalpy_kcal_per_mol": 114.4}
{"bond": "C-H", "radicals_formed": "N#Cc1c[c]c(NC(N)=O)cc1 + [H]", "bond_dissociation_enthalpy_kcal_per_mol": 113.5}
{"bond": "N-H", "radicals_formed": "N#Cc1ccc([N]C(N)=O)cc1 + [H]", "bond_dissociation_enthalpy_kcal_per_mol": 93.5}
{"bond": "N-H", "radicals_formed": "N#Cc1ccc(NC([NH])=O)cc1 + [H]", "bond_dissociation_enthalpy_kcal_per_mol": 107.2}